**Tautomers (calculated, gas phase, 298.15 K, ±0.5 kcal/mol)**

tautomer A,tautomer B,ΔH (A to B) (kcal/mol),ΔG (A to B) (kcal/mol),B at equilibrium (%)
CC(=O)C=CC(C)C,CC(C)=CC=C(C)O,6.4,6.2,<1
CC(=O)C=CC(C)C,CC(=O)CC=C(C)C,0.8,0.2,40
CC(=O)C=CC(C)C,C=C(O)CC=C(C)C,12.2,12.2,<1
CC(=O)C=CC(C)C,C=C(O)C=CC(C)C,10.6,11.1,<1
CSCNC(=O)OCC#N,CSCN=C(O)OCC#N,18.6,18.7,<1
CC(=O)c1cc([N+](=O)[O-])ccn1,C=C(O)c1cc([N+](=O)[O-])ccn1,7.9,8.6,<1
CC(=O)OCSCC(N)=O,CC(=O)OCSCC(=N)O,11.2,11.8,<1
CC(=O)OCSCC(N)=O,CC(=O)OCSC=C(N)O,18.5,18.0,<1
CC(=O)OCSCC(N)=O,C=C(O)OCSCC(N)=O,26.4,27.3,<1
CC(=O)OCSCC(N)=O,C=C(O)OCSCC(=N)O,40.3,41.7,<1